Isomers, calculated (gas phase, 298.15 K)

C5H9NO (±1.4 kJ/mol)

isomer: relative enthalpy (kJ/mol)
- CC[C@@](C)(O)C#N: 0.0
- CC(=O)C/C=C\N: 19.1
- C=CCC(=N)OC: 72.1
- C=CCC(=O)CN: 58.8

C9H15NO (±0.9 kJ/mol)

- CC(=O)N[C@@H]1CC[C@H]1C1CC1: 0.0
- CC(=O)N[C@@H]1CC[C@@H]1C1CC1: 2.7

C10H9NO (±2 kJ/mol)

- N#Cc1cccc(CCC=O)c1: 9.4
- N#CCCc1cccc(C=O)c1: 0.0
- C#Cc1cccc(NCC=O)c1: 171.7
- C#CCC(=O)Nc1ccccc1: 92.4

C8H12O2 (±0.8 kJ/mol)

- CC#C[C@@H](CO)C[C@H]1CO1: 0.0
- CC#C[C@@H](CO)C[C@@H]1CO1: 5.5

C7H4F3NO3 (±3 kJ/mol)

- O=[N+]([O-])c1cc(O)cc(C(F)(F)F)c1: 303.5
- O=C(O)c1ccnc(OC(F)(F)F)c1: 0.0
- O=[N+]([O-])c1ccc(OC(F)(F)F)cc1: 314.6
- O=[N+]([O-])c1c(O)cccc1C(F)(F)F: 322.0

C13H14O2 (±1 kJ/mol)

- C=CC[C@@H]1COC(=O)[C@H]1c1ccccc1: 0.0
- C=CC[C@@H]1COC(=O)[C@@H]1c1ccccc1: 3.7

C6H12N2O2 (±0.8 kJ/mol)

- CO/C=C/N(C)CC(N)=O: 0.0
- CO/C=C\N(C)CC(N)=O: 2.1

C8H17N3O (±0.9 kJ/mol)

- CC(=O)N[C@H]1CC[C@H](NN)CC1: 0.0
- CC(=O)N[C@H]1CC[C@@H](NN)CC1: 0.2